Bond lengths and angles (computed, gas phase, atoms numbered as in the SMILES, hydrogens last):

C[S@@](=O)[C@@H]1CC[C@H](OC(F)(F)F)C1:

{"bond": "C1-S2", "length_angstrom": 1.797}
{"bond": "S2=O3", "length_angstrom": 1.481}
{"bond": "S2-C4", "length_angstrom": 1.816}
{"bond": "C4-C5", "length_angstrom": 1.540}
{"bond": "C5-C6", "length_angstrom": 1.524}
{"bond": "C6-C7", "length_angstrom": 1.516}
{"bond": "C7-O8", "length_angstrom": 1.439}
{"bond": "O8-C9", "length_angstrom": 1.335}
{"bond": "C9-F10", "length_angstrom": 1.342}
{"bond": "C9-F11", "length_angstrom": 1.320}
{"bond": "C9-F12", "length_angstrom": 1.339}
{"bond": "C7-C13", "length_angstrom": 1.531}
{"bond": "C13-C4", "length_angstrom": 1.540}

{"angle": "C1-S2-O3", "value_degrees": 106.3}
{"angle": "C1-S2-C4", "value_degrees": 96.2}
{"angle": "O3-S2-C4", "value_degrees": 107.1}
{"angle": "S2-C4-C5", "value_degrees": 108.6}
{"angle": "S2-C4-C13", "value_degrees": 110.1}
{"angle": "C5-C4-C13", "value_degrees": 106.3}
{"angle": "C4-C5-C6", "value_degrees": 104.3}
{"angle": "C5-C6-C7", "value_degrees": 102.2}
{"angle": "C6-C7-O8", "value_degrees": 109.2}
{"angle": "C6-C7-C13", "value_degrees": 104.4}
{"angle": "O8-C7-C13", "value_degrees": 112.8}
{"angle": "C7-O8-C9", "value_degrees": 115.8}
{"angle": "O8-C9-F10", "value_degrees": 112.7}
{"angle": "O8-C9-F11", "value_degrees": 108.6}

C[S@@](=O)[C@H]1CC[C@@H](OC(F)(F)F)C1:

{"bond": "C1-S2", "length_angstrom": 1.796}
{"bond": "S2=O3", "length_angstrom": 1.484}
{"bond": "S2-C4", "length_angstrom": 1.818}
{"bond": "C4-C5", "length_angstrom": 1.548}
{"bond": "C5-C6", "length_angstrom": 1.525}
{"bond": "C6-C7", "length_angstrom": 1.515}
{"bond": "C7-O8", "length_angstrom": 1.439}
{"bond": "O8-C9", "length_angstrom": 1.334}
{"bond": "C9-F10", "length_angstrom": 1.341}
{"bond": "C9-F11", "length_angstrom": 1.320}
{"bond": "C9-F12", "length_angstrom": 1.342}
{"bond": "C7-C13", "length_angstrom": 1.527}
{"bond": "C13-C4", "length_angstrom": 1.537}

{"angle": "C1-S2-O3", "value_degrees": 106.5}
{"angle": "C1-S2-C4", "value_degrees": 97.5}
{"angle": "O3-S2-C4", "value_degrees": 106.5}
{"angle": "S2-C4-C5", "value_degrees": 108.2}
{"angle": "S2-C4-C13", "value_degrees": 112.0}
{"angle": "C5-C4-C13", "value_degrees": 106.2}
{"angle": "C4-C5-C6", "value_degrees": 104.6}
{"angle": "C5-C6-C7", "value_degrees": 102.3}
{"angle": "C6-C7-O8", "value_degrees": 109.2}
{"angle": "C6-C7-C13", "value_degrees": 103.8}
{"angle": "O8-C7-C13", "value_degrees": 112.8}
{"angle": "C7-O8-C9", "value_degrees": 115.7}
{"angle": "O8-C9-F10", "value_degrees": 112.7}
{"angle": "O8-C9-F11", "value_degrees": 108.6}

C[S@@](=O)[C@H]1CC[C@H](OC(F)(F)F)C1:

{"bond": "C1-S2", "length_angstrom": 1.796}
{"bond": "S2=O3", "length_angstrom": 1.486}
{"bond": "S2-C4", "length_angstrom": 1.817}
{"bond": "C4-C5", "length_angstrom": 1.546}
{"bond": "C5-C6", "length_angstrom": 1.529}
{"bond": "C6-C7", "length_angstrom": 1.514}
{"bond": "C7-O8", "length_angstrom": 1.455}
{"bond": "O8-C9", "length_angstrom": 1.332}
{"bond": "C9-F10", "length_angstrom": 1.339}
{"bond": "C9-F11", "length_angstrom": 1.342}
{"bond": "C9-F12", "length_angstrom": 1.322}
{"bond": "C7-C13", "length_angstrom": 1.522}
{"bond": "C13-C4", "length_angstrom": 1.539}

{"angle": "C1-S2-O3", "value_degrees": 106.4}
{"angle": "C1-S2-C4", "value_degrees": 97.7}
{"angle": "O3-S2-C4", "value_degrees": 106.4}
{"angle": "S2-C4-C5", "value_degrees": 108.2}
{"angle": "S2-C4-C13", "value_degrees": 111.5}
{"angle": "C5-C4-C13", "value_degrees": 106.2}
{"angle": "C4-C5-C6", "value_degrees": 104.4}
{"angle": "C5-C6-C7", "value_degrees": 103.1}
{"angle": "C6-C7-O8", "value_degrees": 106.5}
{"angle": "C6-C7-C13", "value_degrees": 103.6}
{"angle": "O8-C7-C13", "value_degrees": 109.9}
{"angle": "C7-O8-C9", "value_degrees": 115.6}
{"angle": "O8-C9-F10", "value_degrees": 112.7}
{"angle": "O8-C9-F11", "value_degrees": 113.0}